Reaction energies, computed (isolated molecules, 298.15 K, from a machine-learned potential, ±0.018 eV):

reaction: heat of reaction (eV), ΔG (eV), log10 K
- CCCCP ⇌ PCC1CC1 + hydrogen ([H][H]): 1.567, 1.239, -20.9
- CCC(C)CP ⇌ PCC1CCC1 + hydrogen ([H][H]): 1.466, 1.153, -19.5
- CCP + toluene (Cc1ccccc1) ⇌ PCCc1ccccc1 + methane (C): -0.133, -0.030, 0.5
- PC(Cl)Cl + hydrogen chloride (Cl) ⇌ PCCl + chlorine (ClCl): 1.079, 1.059, -17.9